**Calculated tautomers (isolated molecules, 298.15 K, machine-learned potential, ±0.4 kcal/mol)**

tautomer A: tautomer B; ΔH (A to B) (kcal/mol); ΔG (A to B) (kcal/mol); B at equilibrium (%)
CC(C)(C)CNC(=O)NCBr: CC(C)(C)CN=C(O)NCBr; 17.2; 17.2; <1
CC(C)(C)CNC(=O)NCBr: CC(C)(C)CNC(O)=NCBr; 14.1; 14.0; <1
O=[N+]([O-])CSCCc1ccccc1: [O-][N+](O)=CSCCc1ccccc1; 10.6; 10.6; <1
CC(C=O)CC=O: CC(=CO)CC=O; 6.6; 7.4; <1
CC(C=O)CC=O: CC(C=O)C=CO; 7.9; 8.9; <1
CC(C=O)CC=O: CC(C=CO)=CO; 12.9; 13.3; <1